Computed bond lengths and angles (isolated molecules, atoms numbered as in the SMILES, hydrogens last)

O=C(C[C@@H](O)CO)C[N+](=O)[O-]:

bond    length (Å)
O1=C2   1.209
C2-C3   1.503
C3-C4   1.518
C4-O5   1.420
C4-C6   1.513
C6-O7   1.409
C2-C8   1.528
C8-N9   1.485
N9=O10  1.221
N9-O11  1.222

angle       value (degrees)
O1-C2-C3    123.6
O1-C2-C8    116.8
C3-C2-C8    119.6
C2-C3-C4    112.2
C3-C4-O5    111.3
C3-C4-C6    111.3
O5-C4-C6    105.8
C4-C6-O7    111.1
C2-C8-N9    112.3
C8-N9-O10   117.2
C8-N9-O11   117.1
O10-N9-O11  125.7

C#CC/C=C/O[C@@H](C=C)S(C)(=O)=O:

bond     length (Å)
C1#C2    1.205
C2-C3    1.461
C3-C4    1.503
C4=C5    1.327
C5-O6    1.378
O6-C7    1.398
C7-C8    1.494
C8=C9    1.331
C7-S10   1.821
S10-C11  1.764
S10=O12  1.435
S10=O13  1.435

angle        value (degrees)
C1-C2-C3     179.1
C2-C3-C4     114.2
C3-C4-C5     123.7
C4-C5-O6     119.8
C5-O6-C7     116.0
O6-C7-C8     111.0
O6-C7-S10    110.0
C8-C7-S10    110.1
C7-C8-C9     123.6
C7-S10-C11   103.3
C7-S10-O12   107.0
C7-S10-O13   107.4
C11-S10-O12  109.4
C11-S10-O13  108.2

C#CC/C=C\O[C@@H](C=C)S(C)(=O)=O:

bond     length (Å)
C1#C2    1.205
C2-C3    1.466
C3-C4    1.506
C4=C5    1.328
C5-O6    1.374
O6-C7    1.398
C7-C8    1.492
C8=C9    1.331
C7-S10   1.824
S10-C11  1.762
S10=O12  1.435
S10=O13  1.434

angle        value (degrees)
C1-C2-C3     178.8
C2-C3-C4     112.0
C3-C4-C5     123.0
C4-C5-O6     120.1
C5-O6-C7     116.7
O6-C7-C8     110.8
O6-C7-S10    109.7
C8-C7-S10    110.6
C7-C8-C9     123.7
C7-S10-C11   103.2
C7-S10-O12   107.1
C7-S10-O13   107.0
C11-S10-O12  109.6
C11-S10-O13  108.6

N#C[C@@]12CCCC[C@H]1COC2:

bond     length (Å)
N1#C2    1.157
C2-C3    1.472
C3-C4    1.527
C4-C5    1.532
C5-C6    1.531
C6-C7    1.533
C7-C8    1.514
C8-C9    1.514
C9-O10   1.436
O10-C11  1.426
C8-C3    1.538
C11-C3   1.527

angle      value (degrees)
N1-C2-C3   179.4
C2-C3-C4   109.5
C2-C3-C8   109.9
C2-C3-C11  108.9
C4-C3-C8   109.8
C4-C3-C11  118.9
C8-C3-C11  99.3
C3-C4-C5   109.3
C4-C5-C6   112.7
C5-C6-C7   112.7
C6-C7-C8   108.3
C7-C8-C9   121.2
C7-C8-C3   112.0
C9-C8-C3   101.1